## Geometry and vibrations (calculated, isolated molecules, Å, at the energy minimum)

### CC(=O)O[C@H]1C[C@@H](C(N)=O)CCC1=O, C9H13NO4

27
CC(=O)O[C@H]1C[C@@H](C(N)=O)CCC1=O
C -2.4476 1.2224 -3.4458
C -2.0473 1.3055 -2.0071
O -2.4045 2.1414 -1.2203
O -1.2046 0.2948 -1.6838
C -0.6076 0.4056 -0.4039
C -0.0252 -0.9484 -0.0295
C 0.6855 -0.8673 1.3232
C 1.2832 -2.2253 1.6481
N 0.7868 -2.8408 2.7523
O 2.1507 -2.7238 0.9582
C 1.7982 0.1812 1.2798
C 1.2544 1.5560 0.8815
C 0.4903 1.4618 -0.4156
O 0.7374 2.1219 -1.3949
H -1.6001 1.5398 -4.0512
H -2.6883 0.1977 -3.7159
H -3.2911 1.8787 -3.6259
H -1.3581 0.7151 0.3281
H -0.8271 -1.6866 -0.0062
H 0.6939 -1.2629 -0.7873
H -0.0412 -0.5886 2.0934
H 1.1442 -3.7464 2.9955
H 0.0616 -2.4313 3.3067
H 2.2939 0.2461 2.2487
H 2.5449 -0.1507 0.5571
H 0.5671 1.9169 1.6523
H 2.0506 2.2870 0.7626

Vibrational wavenumbers, cm⁻¹: 20, 52, 68, 76, 90, 109, 144, 163, 170, 198, 276, 293, 320, 335, 380, 448, 471, 516, 581, 591, 606, 624, 674, 712, 760, 772, 842, 877, 927, 935, 960, 1004, 1022, 1070, 1077, 1080, 1102, 1126, 1126, 1157, 1181, 1235, 1268, 1278, 1285, 1306, 1333, 1353, 1364, 1377, 1399, 1416, 1436, 1479, 1481, 1488, 1500, 1513, 1628, 1768, 1792, 1811, 3018, 3032, 3048, 3052, 3056, 3067, 3102, 3109, 3125, 3144, 3183, 3610, 3755
Zero-point energy: 138.3 kcal/mol
Entropy at 298.15 K (vibrations below 60 cm^-1 counted as 60): 506.1 J/(mol K)
Rotational constants (GHz): 1.400, 0.370, 0.331

### CC(=O)O[C@H]1C[C@H](C=O)CCC1=O, C9H12O4

25
CC(=O)O[C@H]1C[C@H](C=O)CCC1=O
C 3.7162 -0.5698 -1.5307
C 2.2564 -0.8344 -1.3352
O 1.5574 -1.5053 -2.0456
O 1.7996 -0.2039 -0.2259
C 0.3942 -0.2623 -0.0488
C 0.0910 0.1902 1.3757
C -1.4087 0.3097 1.6273
C -2.0964 -1.0332 1.7045
O -1.5379 -2.1002 1.6422
C -2.1061 1.1887 0.5827
C -1.8081 0.7025 -0.8409
C -0.3128 0.6506 -1.0381
O 0.2800 1.3204 -1.8485
H 4.2551 -0.7082 -0.5971
H 4.1029 -1.2287 -2.2994
H 3.8381 0.4671 -1.8392
H 0.0382 -1.2815 -0.2056
H 0.5628 1.1613 1.5344
H 0.5364 -0.5208 2.0696
H -1.5712 0.7655 2.6106
H -3.1949 -0.9819 1.8322
H -3.1833 1.1997 0.7568
H -1.7549 2.2158 0.6922
H -2.2390 1.3616 -1.5904
H -2.2146 -0.3029 -0.9827

Vibrational wavenumbers, cm⁻¹: 52, 63, 75, 96, 98, 122, 164, 181, 269, 299, 312, 343, 377, 427, 470, 530, 586, 608, 658, 677, 741, 763, 817, 861, 913, 943, 951, 971, 993, 1024, 1065, 1071, 1102, 1124, 1140, 1152, 1174, 1226, 1258, 1274, 1299, 1337, 1342, 1352, 1373, 1389, 1405, 1419, 1424, 1481, 1483, 1488, 1491, 1504, 1781, 1792, 1814, 2909, 3018, 3036, 3046, 3056, 3067, 3082, 3091, 3117, 3129, 3144, 3182
Zero-point energy: 127.3 kcal/mol
Entropy at 298.15 K (vibrations below 60 cm^-1 counted as 60): 473.6 J/(mol K)
Rotational constants (GHz): 1.402, 0.554, 0.475

### CC(=O)O[C@H]1C[C@H](CN)CCC1=O, C9H15NO3

28
CC(=O)O[C@H]1C[C@H](CN)CCC1=O
C 3.3261 -2.2334 -1.6117
C 2.5474 -1.4539 -0.5989
O 2.8883 -1.2240 0.5313
O 1.3832 -1.0137 -1.1282
C 0.5027 -0.3984 -0.2015
C -0.5765 0.3335 -0.9887
C -1.6152 0.9703 -0.0627
C -1.0572 2.1547 0.7254
N -0.5338 3.1750 -0.1783
C -2.2254 -0.0823 0.8651
C -1.1613 -0.8621 1.6505
C -0.1446 -1.4397 0.6978
O 0.0919 -2.6198 0.5997
H 4.2866 -2.5123 -1.1943
H 2.7613 -3.1239 -1.8802
H 3.4611 -1.6393 -2.5127
H 1.0633 0.2961 0.4269
H -0.1063 1.0952 -1.6069
H -1.0650 -0.3881 -1.6470
H -2.4181 1.3627 -0.6952
H -1.8486 2.5230 1.3895
H -0.2351 1.8339 1.3667
H -0.0646 3.9036 0.3408
H -1.2912 3.6181 -0.6819
H -2.9235 0.3867 1.5606
H -2.8014 -0.7910 0.2664
H -1.6010 -1.6754 2.2234
H -0.6430 -0.1955 2.3443

Vibrational wavenumbers, cm⁻¹: 48, 51, 74, 86, 103, 127, 162, 198, 232, 266, 294, 316, 358, 375, 428, 454, 511, 569, 599, 615, 674, 713, 766, 808, 852, 868, 919, 933, 958, 973, 1004, 1027, 1065, 1071, 1087, 1095, 1118, 1139, 1153, 1163, 1194, 1253, 1272, 1282, 1300, 1333, 1340, 1354, 1369, 1380, 1391, 1403, 1419, 1436, 1480, 1484, 1488, 1494, 1505, 1522, 1661, 1789, 1809, 2982, 3016, 3039, 3044, 3049, 3066, 3067, 3078, 3084, 3123, 3124, 3142, 3182, 3507, 3595
Zero-point energy: 150.5 kcal/mol
Entropy at 298.15 K (vibrations below 60 cm^-1 counted as 60): 484.3 J/(mol K)
Rotational constants (GHz): 1.287, 0.531, 0.436